Conformers, calculated (isolated molecules, atoms numbered as in the SMILES, hydrogens last, from a machine-learned potential, ±0.1 kcal/mol)

**CO[C@H]1C(=O)N[C@H]1S(C)(=O)=O**

conformer	shape	energy above the lowest (kcal/mol)
1	C1-O2-C3-C4 168°; N6-C7-S8-C9 51°	0.00
2	C1-O2-C3-C4 81°; N6-C7-S8-C9 58°	1.06
3	C1-O2-C3-C4 71°; N6-C7-S8-C9 167°	2.33

**Cc1cn(C(=O)O[C@H]2CC[C@H]3CCNCN[C@@]3(NN)C2)cn1**

conformer	shape	energy above the lowest (kcal/mol)
1	C3-N4-C5-O6 -1°; N4-C5-O7-C8 -178°; C5-O7-C8-C9 81°; N16-C17-N18-N19 64°; C17-N18-N19-H42 -148°; O7 on C8 equatorial; C12 on C11 axial; N16 on C17 equatorial; N18 on C17 axial	0.00
2	C3-N4-C5-O6 -179°; N4-C5-O7-C8 -179°; C5-O7-C8-C9 161°; N16-C17-N18-N19 -55°; C17-N18-N19-H42 85°; O7 on C8 equatorial; C12 on C11 axial; N16 on C17 equatorial; N18 on C17 axial	0.10
3	C3-N4-C5-O6 0°; N4-C5-O7-C8 178°; C5-O7-C8-C9 159°; N16-C17-N18-N19 54°; C17-N18-N19-H42 146°	4.12
4	C3-N4-C5-O6 -179°; N4-C5-O7-C8 -178°; C5-O7-C8-C9 -63°; N16-C17-N18-N19 68°; C17-N18-N19-H42 35°; O7 on C8 equatorial; C12 on C11 axial; N16 on C17 equatorial; N18 on C17 axial	4.56
5	C3-N4-C5-O6 -1°; N4-C5-O7-C8 -179°; C5-O7-C8-C9 77°; N16-C17-N18-N19 52°; C17-N18-N19-H42 -102°	7.53

**Cc1cn(C(=O)O[C@H]2CC[C@@H]3CCNCN[C@]3(NN)C2)cn1**

conformer	shape	energy above the lowest (kcal/mol)
1	C3-N4-C5-O6 178°; N4-C5-O7-C8 180°; C5-O7-C8-C9 80°; N16-C17-N18-N19 -62°; C17-N18-N19-H42 149°; O7 on C8 equatorial; C12 on C11 equatorial; N16 on C17 axial; N18 on C17 equatorial	0.00
2	C3-N4-C5-O6 0°; N4-C5-O7-C8 -179°; C5-O7-C8-C9 160°; N16-C17-N18-N19 -177°; C17-N18-N19-H42 91°; O7 on C8 equatorial; C12 on C11 equatorial; N16 on C17 axial; N18 on C17 equatorial	1.66
3	C3-N4-C5-O6 0°; N4-C5-O7-C8 179°; C5-O7-C8-C9 160°; N16-C17-N18-N19 -61°; C17-N18-N19-H42 -91°; O7 on C8 equatorial; C12 on C11 equatorial; N16 on C17 axial; N18 on C17 equatorial	2.02
4	C3-N4-C5-O6 0°; N4-C5-O7-C8 -178°; C5-O7-C8-C9 76°; N16-C17-N18-N19 -53°; C17-N18-N19-H42 -150°	2.67
5	C3-N4-C5-O6 -180°; N4-C5-O7-C8 180°; C5-O7-C8-C9 -63°; N16-C17-N18-N19 177°; C17-N18-N19-H42 149°; O7 on C8 equatorial; C12 on C11 equatorial; N16 on C17 axial; N18 on C17 equatorial; hydrogen bond N18-H···N14 2.17 Å	5.32

**C=COCC(=C)CC(=O)O**

conformer	shape	energy above the lowest (kcal/mol)
1	C1-C2-O3-C4 0°; C2-O3-C4-C5 -178°; O3-C4-C5-C6 -128°; C4-C5-C7-C8 65°; C5-C7-C8-O9 0°	0.00
2	C1-C2-O3-C4 2°; C2-O3-C4-C5 -74°; O3-C4-C5-C6 145°; C4-C5-C7-C8 -58°; C5-C7-C8-O9 -9°	0.31
3	C1-C2-O3-C4 -1°; C2-O3-C4-C5 -178°; O3-C4-C5-C6 -121°; C4-C5-C7-C8 75°; C5-C7-C8-O9 -69°	0.97
4	C1-C2-O3-C4 -1°; C2-O3-C4-C5 -177°; O3-C4-C5-C6 -128°; C4-C5-C7-C8 59°; C5-C7-C8-O9 -146°	1.45
5	C1-C2-O3-C4 6°; C2-O3-C4-C5 -82°; O3-C4-C5-C6 -8°; C4-C5-C7-C8 66°; C5-C7-C8-O9 -5°	1.66

**CC(=O)Oc1cccc(/C=C\CF)c1**

conformer	shape	energy above the lowest (kcal/mol)
1	C1-C2-O4-C5 -179°; C2-O4-C5-C6 130°; C8-C9-C10-C11 -143°; C10-C11-C12-F13 143°	0.00
2	C1-C2-O4-C5 -179°; C2-O4-C5-C6 -128°; C8-C9-C10-C11 144°; C10-C11-C12-F13 -144°	0.01
3	C1-C2-O4-C5 180°; C2-O4-C5-C6 -59°; C8-C9-C10-C11 -144°; C10-C11-C12-F13 -94°	0.66
4	C1-C2-O4-C5 -180°; C2-O4-C5-C6 -126°; C8-C9-C10-C11 -40°; C10-C11-C12-F13 96°	0.73
5	C1-C2-O4-C5 -179°; C2-O4-C5-C6 -124°; C8-C9-C10-C11 -37°; C10-C11-C12-F13 -143°	0.84

**C=C(C)COC(=S)CC=O**

conformer	shape	energy above the lowest (kcal/mol)
1	C1-C2-C4-O5 122°; C2-C4-O5-C6 173°; C4-O5-C6-S7 4°; O5-C6-C8-C9 74°; C6-C8-C9-O10 -1°	0.00
2	C1-C2-C4-O5 122°; C2-C4-O5-C6 179°; C4-O5-C6-S7 -1°; O5-C6-C8-C9 -65°; C6-C8-C9-O10 -140°	0.36
3	C1-C2-C4-O5 -122°; C2-C4-O5-C6 -177°; C4-O5-C6-S7 -1°; O5-C6-C8-C9 -69°; C6-C8-C9-O10 -140°	0.36
4	C1-C2-C4-O5 1°; C2-C4-O5-C6 -179°; C4-O5-C6-S7 1°; O5-C6-C8-C9 -108°; C6-C8-C9-O10 135°	0.41
5	C1-C2-C4-O5 1°; C2-C4-O5-C6 180°; C4-O5-C6-S7 -3°; O5-C6-C8-C9 -78°; C6-C8-C9-O10 0°	0.81